**Conformers (calculated, gas phase, atoms numbered as in the SMILES, hydrogens last, ±0.1 kcal/mol)**

CN(C)[C@H]1CN[C@H]2CCN[C@H]3NCCCC[C@H]3[C@@H]2[C@@H]([N+](=O)[O-])C1

conformer	shape	relative energy (kcal/mol)
1	C1-N2-C4-C5 -77°; C18-C19-N20-O21 -141°	0.00
2	C1-N2-C4-C5 165°; C18-C19-N20-O21 42°	1.07
3	C1-N2-C4-C5 167°; C18-C19-N20-O21 69°	1.73
4	C1-N2-C4-C5 -49°; C18-C19-N20-O21 -113°	1.82
5	C1-N2-C4-C5 75°; C18-C19-N20-O21 -108°	3.03

C=CCc1ccc(-c2ccc([N+](=O)[O-])cc2)[nH]1

conformer	shape	relative energy (kcal/mol)
1	C1-C2-C3-C4 -113°; C2-C3-C4-C5 -139°; C6-C7-C8-C9 161°; C10-C11-N12-O13 179°	0.00
2	C1-C2-C3-C4 7°; C2-C3-C4-C5 -108°; C6-C7-C8-C9 -160°; C10-C11-N12-O13 180°	0.62
3	C1-C2-C3-C4 -6°; C2-C3-C4-C5 109°; C6-C7-C8-C9 -161°; C10-C11-N12-O13 1°	0.69
4	C1-C2-C3-C4 -119°; C2-C3-C4-C5 30°; C6-C7-C8-C9 -17°; C10-C11-N12-O13 0°	1.41
5	C1-C2-C3-C4 -123°; C2-C3-C4-C5 74°; C6-C7-C8-C9 -22°; C10-C11-N12-O13 -2°	2.00

NC[C@H]1O[C@H]1[SiH3]

conformer	shape	relative energy (kcal/mol)
1	H7-N1-C2-C3 71°; N1-C2-C3-O4 -39°	0.00
2	H7-N1-C2-C3 -56°; N1-C2-C3-O4 73°	2.07
3	H7-N1-C2-C3 72°; N1-C2-C3-O4 -160°	2.44
4	H7-N1-C2-C3 -180°; N1-C2-C3-O4 -140°	2.96
5	H7-N1-C2-C3 -172°; N1-C2-C3-O4 86°	4.10

NC[C@H]1O[C@@H]1[SiH3]

conformer	shape	relative energy (kcal/mol)
1	H7-N1-C2-C3 179°; N1-C2-C3-O4 -42°	0.00
2	H7-N1-C2-C3 177°; N1-C2-C3-O4 79°	0.30
3	H7-N1-C2-C3 -71°; N1-C2-C3-O4 -41°	0.35
4	H7-N1-C2-C3 71°; N1-C2-C3-O4 -163°	0.95
5	H7-N1-C2-C3 -64°; N1-C2-C3-O4 -162°	1.07

C=C/C=C(\Cl)C(=O)c1ccc(C)cc1

conformer	shape	relative energy (kcal/mol)
1	C1-C2-C3-C4 180°; C3-C4-C6-O7 -151°; C4-C6-C8-C9 -148°	0.00
2	C1-C2-C3-C4 179°; C3-C4-C6-O7 -33°; C4-C6-C8-C9 154°	0.44
3	C1-C2-C3-C4 -180°; C3-C4-C6-O7 -32°; C4-C6-C8-C9 154°	0.44
4	C1-C2-C3-C4 22°; C3-C4-C6-O7 36°; C4-C6-C8-C9 29°	4.28
5	C1-C2-C3-C4 -22°; C3-C4-C6-O7 -38°; C4-C6-C8-C9 157°	4.31

CCC(=O)[C@H](O)C1CC1

conformer	shape	relative energy (kcal/mol)
1	C1-C2-C3-O4 -12°; C2-C3-C5-O6 178°; C3-C5-O6-H16 2°; C3-C5-C7-C8 78°; hydrogen bond O6-H···O4 1.96 Å	0.00
2	C1-C2-C3-O4 -1°; C2-C3-C5-O6 -177°; C3-C5-O6-H16 -1°; C3-C5-C7-C8 -162°; hydrogen bond O6-H···O4 1.97 Å	0.44
3	C1-C2-C3-O4 -130°; C2-C3-C5-O6 179°; C3-C5-O6-H16 0°; C3-C5-C7-C8 78°; hydrogen bond O6-H···O4 1.95 Å	1.12
4	C1-C2-C3-O4 -83°; C2-C3-C5-O6 -169°; C3-C5-O6-H16 -6°; C3-C5-C7-C8 147°; hydrogen bond O6-H···O4 1.96 Å	1.18
5	C1-C2-C3-O4 -107°; C2-C3-C5-O6 -177°; C3-C5-O6-H16 -1°; C3-C5-C7-C8 -163°; hydrogen bond O6-H···O4 1.97 Å	1.55